## Conformers of C#CC[C@H]1CC[C@H](C)C1 (calculated, gas phase, atoms numbered as in the SMILES, hydrogens last, from a machine-learned potential, ±0.1 kcal/mol)

conformer,shape,relative energy (kcal/mol)
1,C2-C3-C4-C5 -64°,0.00
2,C2-C3-C4-C5 62°,0.47
3,C2-C3-C4-C5 179°,0.53
4,C2-C3-C4-C5 -56°,0.61
5,C2-C3-C4-C5 -176°,0.84